**Bonds broken and formed (computed, gas phase, 298.15 K, bond dissociation enthalpies in kJ/mol, ±2 kJ/mol)**

O=NC(CCl)c1cccs1 + Cl (hydrogen chloride) -> Clc1cccs1 (2-chlorothiophene) + O=NCCCl: ΔH 53.8 kJ/mol
  broken: C-C in O=NC(CCl)c1cccs1 325.7, Cl-H in Cl (hydrogen chloride) 431.1
  formed: C-Cl in Clc1cccs1 (2-chlorothiophene) 409.4, C-H in O=NCCCl 293.6